Calculated geometry (isolated molecules, Å, at the energy minimum)

CC#C[C@H]1COC(=O)[C@@H]1CCl, C8H9ClO2:

Rotational constants (GHz): 1.296, 0.616, 0.473

20
C8H9ClO2
C 1.2444 2.6235 2.3265
C 0.5694 1.7446 1.3760
C 0.0075 1.0161 0.5954
C -0.6415 0.1266 -0.3572
C -0.6844 0.6744 -1.7876
O -0.7961 -0.4795 -2.6341
C -0.3302 -1.5777 -1.9948
O -0.2541 -2.6511 -2.5119
C 0.0764 -1.2040 -0.5778
C -0.1844 -2.3103 0.4170
Cl -1.9268 -2.6632 0.5759
H 1.7276 2.0411 3.1087
H 2.0053 3.2188 1.8260
H 0.5341 3.3009 2.7960
H -1.6625 -0.0852 -0.0345
H 0.2343 1.2074 -2.0330
H -1.5416 1.3119 -1.9787
H 1.1573 -1.0283 -0.5996
H 0.1756 -2.0382 1.4045
H 0.2895 -3.2281 0.0831

CN(C)/C=C(/O)CP(C)C, C7H16NOP:

Rotational constants (GHz): 1.655, 0.633, 0.563

26
C7H16NOP
C 0.9863 -2.2589 1.0586
N 1.4546 -0.9445 0.6452
C 2.8327 -0.7424 1.0734
C 1.3367 -0.7907 -0.7657
C 0.6671 0.2268 -1.3144
O 0.6598 0.3479 -2.6789
C -0.0824 1.2656 -0.5520
P -1.8731 1.2700 -1.0299
C -2.4781 2.5126 0.1738
C -2.3970 -0.2750 -0.1953
H 1.0625 -2.3467 2.1419
H 1.5726 -3.0722 0.6047
H -0.0551 -2.3830 0.7689
H 2.8933 -0.8395 2.1569
H 3.5204 -1.4716 0.6202
H 3.1559 0.2574 0.7923
H 1.8368 -1.5114 -1.4139
H -0.1001 0.8831 -2.9302
H 0.3151 2.2557 -0.7937
H 0.0363 1.0830 0.5156
H -3.5660 2.5513 0.1377
H -2.1630 2.2730 1.1903
H -2.0978 3.4974 -0.0948
H -3.4803 -0.3728 -0.2534
H -1.9500 -1.1261 -0.7082
H -2.0872 -0.2888 0.8509

CN(C)/C=C(\O)CP(C)C, C7H16NOP:

Rotational constants (GHz): 1.994, 0.593, 0.558

26
C7H16NOP
C 0.5149 -2.5226 0.3499
N 0.1508 -1.5060 1.3302
C 0.7083 -1.8340 2.6371
C 0.5579 -0.2041 0.9040
C -0.3861 0.7233 0.6914
O -1.6969 0.4223 0.8861
C -0.1491 2.1121 0.2233
P -0.3139 2.4333 -1.6046
C -1.8284 1.4848 -2.0198
C 0.9459 1.2656 -2.2501
H 0.1471 -3.4939 0.6790
H 0.0614 -2.2814 -0.6089
H 1.6033 -2.5909 0.2146
H 1.8062 -1.8729 2.6165
H 0.3349 -2.8056 2.9583
H 0.4019 -1.0820 3.3599
H 1.6138 0.0173 0.7708
H -1.6846 -0.5056 1.1777
H 0.8618 2.4254 0.4872
H -0.8434 2.7831 0.7307
H -1.9781 1.5395 -3.0979
H -1.7632 0.4405 -1.7167
H -2.6911 1.9351 -1.5317
H 0.8665 1.2359 -3.3366
H 1.9441 1.6228 -1.9971
H 0.8159 0.2580 -1.8531

C=C(C1CC1)N(C)C, C7H13N:

Rotational constants (GHz): 3.489, 1.535, 1.192

21
C7H13N
C 0.9489 -1.6161 0.4126
C 0.2212 -0.5320 0.0907
C 0.1449 -0.0554 -1.3214
C 0.7978 1.2468 -1.6972
C 1.3685 -0.0565 -2.1873
N -0.4685 0.2467 1.0241
C -0.4740 -0.2460 2.3822
C -1.7544 0.7781 0.6097
H 1.0048 -2.0109 1.4142
H 1.5167 -2.1156 -0.3559
H -0.7845 -0.2771 -1.8309
H 1.3359 1.7590 -0.9139
H 0.2958 1.8862 -2.4077
H 1.2428 -0.3031 -3.2305
H 2.2931 -0.3915 -1.7439
H -0.9818 0.4776 3.0160
H 0.5476 -0.3601 2.7388
H -0.9835 -1.2147 2.4767
H -2.0853 1.5105 1.3433
H -1.6633 1.2768 -0.3502
H -2.5228 -0.0025 0.5307

C#Cc1ccc(NC)c(C)c1, C10H11N:

Rotational constants (GHz): 2.399, 0.682, 0.536

22
C10H11N
C -2.6218 -3.8778 0.0942
C -1.9548 -2.8738 0.0120
C -1.1659 -1.6862 -0.0819
C -1.2678 -0.8421 -1.1857
C -0.5031 0.3135 -1.2651
C 0.3899 0.6492 -0.2435
N 1.1965 1.7718 -0.3262
C 0.9266 2.7946 -1.3118
C 0.5041 -0.1977 0.8792
C 1.4605 0.1458 1.9825
C -0.2717 -1.3419 0.9404
H -3.2082 -4.7592 0.1651
H -1.9533 -1.0900 -1.9834
H -0.6046 0.9532 -2.1289
H 1.5140 2.1197 0.5609
H 1.6029 3.6274 -1.1400
H 1.1159 2.4137 -2.3145
H -0.1035 3.1624 -1.2731
H 1.1851 1.0811 2.4773
H 2.4767 0.2630 1.6019
H 1.4684 -0.6345 2.7395
H -0.1861 -1.9923 1.8009

Cn1nnc(S(=O)(=O)Nc2ccccc2)n1, C8H9N5O2S:

Rotational constants (GHz): 0.681, 0.404, 0.312

25
C8H9N5O2S
C -0.7977 -0.5681 4.0635
N -0.5655 -1.0085 2.7035
N 0.5851 -1.5270 2.3101
N 0.4409 -1.8101 1.0392
C -0.8158 -1.4373 0.7275
S -1.4824 -1.6486 -0.8957
O -1.6675 -3.0416 -1.1001
O -2.5356 -0.7093 -1.0304
N -0.2428 -1.2117 -1.8617
C 0.3152 0.1005 -1.7828
C -0.4534 1.2090 -2.1250
C 0.1172 2.4745 -2.0631
C 1.4467 2.6341 -1.6868
C 2.2090 1.5198 -1.3554
C 1.6418 0.2516 -1.3890
N -1.4783 -0.9229 1.7533
H -1.0560 0.4858 4.0561
H -1.6096 -1.1470 4.4916
H 0.1216 -0.7340 4.6126
H 0.4408 -1.9563 -1.9012
H -1.4799 1.0727 -2.4286
H -0.4785 3.3371 -2.3249
H 1.8864 3.6205 -1.6538
H 3.2413 1.6348 -1.0576
H 2.2171 -0.6180 -1.1013